**Enthalpies of homolysis of CSC(C)CCc1ccccc1 (calculated, gas phase, 298.15 K, ±2 kJ/mol)**

bond,radicals formed,enthalpy of homolysis (kJ/mol)
C-H,CSC(C)CCc1cc[c]cc1 + hydrogen atom ([H]),472
C-H,CSC(C)CCc1c[c]ccc1 + hydrogen atom ([H]),470
C-H,CSC(C)CCc1[c]cccc1 + hydrogen atom ([H]),470
C-C,[CH2]CC(C)SC + phenyl radical ([c]1ccccc1),434
C-H,[CH2]C(CCc1ccccc1)SC + hydrogen atom ([H]),424
C-H,CSC(C)[CH]Cc1ccccc1 + hydrogen atom ([H]),411
C-H,[CH2]SC(C)CCc1ccccc1 + hydrogen atom ([H]),390
C-H,CS[C](C)CCc1ccccc1 + hydrogen atom ([H]),387
C-H,CSC(C)C[CH]c1ccccc1 + hydrogen atom ([H]),371
C-C,C[CH]SC + [CH2]Cc1ccccc1,349
C-C,CS[CH]CCc1ccccc1 + methyl radical ([CH3]),347
C-C,[CH2]C(C)SC + benzyl radical ([CH2]c1ccccc1),323
C-S,methyl radical ([CH3]) + CC([S])CCc1ccccc1,309
C-S,C[S] + C[CH]CCc1ccccc1,305